One bond to hydrogen stretched or pressed: computed positions (Å) and forces (eV/Å, ±0.009); atoms in the order of the SMILES, hydrogens last

molecule	bond	relaxed length (Å)	length (Å)	force on H, away from its neighbour (eV/Å)	energy above the relaxed shape (eV)
CC/C=C\[C@H]1C[C@@H]1CC	C2–H13	1.093	1.312	-3.786	0.510
NC(=O)[C@H](O)/C=C/C(=O)c1ccc(F)cc1	C6–H21	1.085	1.302	-4.107	0.544

CC/C=C\[C@H]1C[C@@H]1CC

{"atoms": ["C", "C", "C", "C", "C", "C", "C", "C", "C", "H", "H", "H", "H", "H", "H", "H", "H", "H", "H", "H", "H", "H", "H", "H", "H"],
 "positions": [[1.965, -1.729, -1.094], [0.542, -1.883, -0.562], [0.5, -1.934, 0.934], [-0.05, -1.035, 1.756], [-0.726, 0.235, 1.375], [-0.143, 1.529, 1.889], [-0.112, 1.222, 0.421], [-0.991, 2.009, -0.513], [-1.329, 1.259, -1.795], [1.983, -1.752, -2.183], [2.606, -2.532, -0.729], [2.4, -0.785, -0.766], [0.033, -2.997, -1.031], [-0.085, -1.073, -0.928], [0.979, -2.797, 1.386], [-0.008, -1.237, 2.821], [-1.811, 0.197, 1.365], [-0.825, 2.298, 2.225], [0.781, 1.459, 2.444], [0.856, 0.942, 0.022], [-0.499, 2.953, -0.758], [-1.913, 2.271, 0.014], [-1.874, 0.34, -1.576], [-1.945, 1.866, -2.457], [-0.423, 0.988, -2.337]],
 "forces": [[-0.081, -0.225, -0.092], [-1.201, -2.692, -1.075], [-0.019, -0.246, -0.145], [-0.046, 0.081, -0.036], [-0.028, -0.048, 0.001], [0.005, 0.009, 0.032], [0.038, -0.003, -0.02], [-0.037, 0.002, 0.0], [0.002, -0.014, 0.024], [0.0, 0.005, 0.025], [-0.005, 0.013, -0.004], [-0.04, 0.025, 0.037], [1.443, 3.227, 1.356], [-0.074, -0.179, -0.075], [0.003, 0.019, -0.001], [0.021, -0.002, 0.009], [0.012, 0.003, -0.001], [0.003, -0.004, -0.005], [-0.006, 0.002, -0.009], [-0.01, 0.008, 0.005], [0.007, 0.008, -0.001], [0.01, -0.005, -0.009], [0.006, 0.01, -0.001], [-0.005, 0.004, -0.006], [0.003, -0.003, -0.008]]}

NC(=O)[C@H](O)/C=C/C(=O)c1ccc(F)cc1

{"atoms": ["N", "C", "O", "C", "O", "C", "C", "C", "O", "C", "C", "C", "C", "F", "C", "C", "H", "H", "H", "H", "H", "H", "H", "H", "H", "H"],
 "positions": [[3.703, -2.749, -0.751], [3.245, -1.838, -1.633], [3.966, -1.087, -2.261], [1.726, -1.797, -1.863], [1.454, -0.841, -2.842], [0.999, -1.52, -0.582], [0.269, -0.425, -0.367], [-0.408, -0.235, 0.942], [-0.164, -0.969, 1.886], [-1.393, 0.874, 1.086], [-1.836, 1.191, 2.374], [-2.765, 2.199, 2.575], [-3.252, 2.875, 1.467], [-4.154, 3.848, 1.652], [-2.844, 2.585, 0.179], [-1.902, 1.579, -0.005], [3.08, -3.277, -0.17], [4.684, -2.753, -0.539], [1.431, -2.792, -2.219], [2.321, -0.488, -3.096], [1.073, -2.405, 0.37], [0.182, 0.314, -1.149], [-1.439, 0.631, 3.207], [-3.116, 2.464, 3.56], [-3.257, 3.134, -0.653], [-1.588, 1.342, -1.01]],
 "forces": [[0.013, -0.005, -0.017], [-0.028, -0.061, 0.075], [0.028, 0.051, -0.054], [0.08, -0.16, 0.034], [-0.01, 0.012, 0.031], [0.187, -2.435, 2.62], [0.048, -0.237, 0.195], [-0.003, -0.048, 0.101], [-0.045, 0.074, -0.03], [0.032, -0.031, 0.014], [-0.027, 0.02, 0.011], [0.019, -0.018, -0.013], [0.004, 0.003, 0.002], [-0.004, 0.002, 0.006], [0.018, -0.02, 0.018], [-0.021, 0.022, -0.023], [-0.008, 0.021, -0.007], [0.01, 0.002, -0.003], [-0.011, -0.003, 0.006], [-0.006, -0.003, 0.022], [-0.29, 2.833, -2.961], [0.023, -0.034, -0.009], [0.0, 0.004, -0.005], [-0.003, 0.003, 0.001], [-0.007, 0.011, -0.011], [0.003, -0.004, -0.004]]}